**Tautomeric equilibria (computed, isolated molecules, 298.15 K, from a machine-learned potential, ±0.3 kcal/mol)**

tautomer A: tautomer B; ΔH (A to B) (kcal/mol); ΔG (A to B) (kcal/mol); B at equilibrium (%)
- NC(=O)C=C=CC[SiH3]: N=C(O)C=C=CC[SiH3]; 12.5; 13.4; <1
- NCCC=C=CO: NCCC=CC=O; -25.8; -25.5; >99